# Windmill cut from calcium oxide, Ca20O20, computed

Root-mean-square spreads of the atoms along three axes (Å): as cut 4.4 × 3.7 × 1.2, relaxed 3.0 × 2.2 × 1.7

Energy released: 40.4 eV, ±2%